Acidities of CC(=O)OC1CCN(C(F)(F)F)C(=O)C1 (calculated, isolated molecules, 298.15 K, machine-learned potential, ±0.6 kcal/mol)

ion formed,atom,deprotonation enthalpy (kcal/mol)
CC(=O)OC1[CH-]C(=O)N(C(F)(F)F)CC1,C,350.5
[CH2-]C(=O)OC1CCN(C(F)(F)F)C(=O)C1,C,359.2